Relaxed molecules: calculated positions (Å); atoms in the order of the SMILES, hydrogens last

C[S@](=O)/C=C(\O)C[C@H]1CO1:

C1: at (2.169, 2.021, -1.199)
S2: at (0.491, 2.640, -1.042)
O3: at (0.418, 3.256, 0.327)
C4: at (-0.340, 1.096, -0.943)
C5: at (-0.697, 0.543, 0.231)
O6: at (-0.430, 1.061, 1.436)
C7: at (-1.431, -0.758, 0.319)
C8: at (-0.586, -1.807, 0.992)
C9: at (-0.692, -3.212, 0.614)
O10: at (0.409, -2.415, 0.166)
H11: at (2.384, 1.391, -0.339)
H12: at (2.243, 1.451, -2.124)
H13: at (2.830, 2.885, -1.230)
H14: at (-0.608, 0.635, -1.881)
H15: at (-0.045, 1.961, 1.292)
H16: at (-2.340, -0.602, 0.903)
H17: at (-1.704, -1.101, -0.677)
H18: at (-0.241, -1.564, 1.989)
H19: at (-1.391, -3.498, -0.162)
H20: at (-0.436, -3.982, 1.330)

C=C[C@H](CC#N)C[C@@H](C#CC)C=C:

C1: at (-0.072, -2.607, 2.867)
C2: at (-0.366, -1.419, 2.343)
C3: at (-0.266, -1.017, 0.900)
C4: at (0.106, -2.169, -0.040)
C5: at (1.509, -2.569, 0.068)
N6: at (2.628, -2.854, 0.148)
C7: at (0.688, 0.174, 0.767)
C8: at (0.820, 0.730, -0.663)
C9: at (-0.491, 1.065, -1.222)
C10: at (-1.584, 1.335, -1.657)
C11: at (-2.900, 1.676, -2.190)
C12: at (1.781, 1.891, -0.663)
C13: at (1.500, 3.131, -1.053)
H14: at (-0.174, -2.779, 3.928)
H15: at (0.290, -3.436, 2.273)
H16: at (-0.702, -0.628, 3.005)
H17: at (-1.254, -0.676, 0.578)
H18: at (-0.521, -3.038, 0.162)
H19: at (-0.077, -1.872, -1.072)
H20: at (1.681, -0.117, 1.117)
H21: at (0.336, 0.978, 1.416)
H22: at (1.267, -0.051, -1.289)
H23: at (-2.914, 1.577, -3.274)
H24: at (-3.667, 1.022, -1.779)
H25: at (-3.160, 2.703, -1.939)
H26: at (2.771, 1.652, -0.291)
H27: at (2.249, 3.908, -1.009)
H28: at (0.521, 3.390, -1.430)

O=[N+]([O-])/C=C\C=N\c1ccc(F)cc1:

O1: at (-1.670, 2.880, 1.420)
N2: at (-1.968, 3.646, 0.512)
O3: at (-2.630, 4.667, 0.649)
C4: at (-1.524, 3.368, -0.841)
C5: at (-0.888, 2.258, -1.234)
C6: at (-0.497, 1.083, -0.469)
N7: at (0.167, 0.180, -1.092)
C8: at (0.594, -0.952, -0.368)
C9: at (0.953, -0.914, 0.982)
C10: at (1.376, -2.068, 1.627)
C11: at (1.429, -3.250, 0.908)
F12: at (1.837, -4.366, 1.529)
C13: at (1.099, -3.315, -0.435)
C14: at (0.696, -2.152, -1.074)
H15: at (-1.782, 4.174, -1.506)
H16: at (-0.622, 2.212, -2.282)
H17: at (-0.786, 1.003, 0.573)
H18: at (0.933, 0.021, 1.524)
H19: at (1.671, -2.060, 2.665)
H20: at (1.170, -4.256, -0.959)
H21: at (0.445, -2.157, -2.125)

CC(=O)CC[C@H](C)OC(=O)CC(F)F:

C1: at (-1.778, -2.516, -0.720)
C2: at (-1.175, -1.406, -1.533)
O3: at (-1.831, -0.725, -2.291)
C4: at (0.316, -1.185, -1.367)
C5: at (0.777, 0.176, -1.862)
C6: at (0.232, 1.340, -1.055)
C7: at (0.670, 2.679, -1.601)
O8: at (0.768, 1.258, 0.298)
C9: at (-0.006, 0.716, 1.236)
O10: at (-1.113, 0.268, 1.056)
C11: at (0.671, 0.739, 2.582)
C12: at (0.234, -0.438, 3.412)
F13: at (0.800, -0.359, 4.643)
F14: at (0.686, -1.588, 2.837)
H15: at (-1.159, -3.412, -0.773)
H16: at (-2.784, -2.730, -1.064)
H17: at (-1.805, -2.197, 0.323)
H18: at (0.591, -1.356, -0.324)
H19: at (0.812, -1.977, -1.935)
H20: at (0.451, 0.310, -2.893)
H21: at (1.868, 0.225, -1.847)
H22: at (-0.851, 1.278, -0.989)
H23: at (0.284, 2.804, -2.611)
H24: at (1.757, 2.742, -1.632)
H25: at (0.291, 3.489, -0.982)
H26: at (1.753, 0.727, 2.474)
H27: at (0.387, 1.657, 3.095)
H28: at (-0.843, -0.521, 3.524)

CC(=O)NC(=S)Cc1ccncc1:

C1: at (-2.133, 1.780, 1.991)
C2: at (-1.675, 1.108, 0.724)
O3: at (-1.283, 1.706, -0.248)
N4: at (-1.766, -0.284, 0.795)
C5: at (-1.443, -1.247, -0.135)
S6: at (-1.859, -2.802, 0.160)
C7: at (-0.654, -0.839, -1.349)
C8: at (0.788, -0.551, -0.987)
C9: at (1.386, 0.666, -1.294)
C10: at (2.721, 0.864, -0.959)
N11: at (3.479, -0.046, -0.345)
C12: at (2.896, -1.213, -0.057)
C13: at (1.572, -1.511, -0.353)
H14: at (-1.556, 1.420, 2.842)
H15: at (-2.001, 2.850, 1.884)
H16: at (-3.184, 1.559, 2.177)
H17: at (-2.204, -0.663, 1.621)
H18: at (-0.695, -1.674, -2.045)
H19: at (-1.094, 0.042, -1.809)
H20: at (0.820, 1.452, -1.770)
H21: at (3.203, 1.806, -1.189)
H22: at (3.519, -1.947, 0.437)
H23: at (1.159, -2.477, -0.093)

Cc1ccc([C@H]2C=COC2)cc1:

C1: at (3.445, -0.215, 1.851)
C2: at (2.132, 0.015, 1.157)
C3: at (1.367, -1.062, 0.704)
C4: at (0.171, -0.858, 0.029)
C5: at (-0.305, 0.434, -0.203)
C6: at (-1.624, 0.654, -0.906)
C7: at (-1.707, -0.055, -2.238)
C8: at (-2.559, -1.072, -2.129)
O9: at (-3.171, -1.187, -0.916)
C10: at (-2.831, 0.011, -0.187)
C11: at (0.452, 1.507, 0.252)
C12: at (1.656, 1.300, 0.921)
H13: at (3.382, -1.056, 2.542)
H14: at (4.230, -0.442, 1.130)
H15: at (3.752, 0.665, 2.412)
H16: at (1.714, -2.072, 0.880)
H17: at (-0.402, -1.708, -0.321)
H18: at (-1.785, 1.729, -1.006)
H19: at (-1.106, 0.177, -3.101)
H20: at (-2.825, -1.833, -2.846)
H21: at (-3.698, 0.671, -0.218)
H22: at (-2.618, -0.272, 0.840)
H23: at (0.099, 2.518, 0.085)
H24: at (2.229, 2.152, 1.267)